# Calculated conformers of Cc1ccc([C@H](O)CN(C)C)cc1 (isolated molecules, atoms numbered as in the SMILES, hydrogens last, from a machine-learned potential, ±0.1 kcal/mol)

| conformer | shape | energy above the lowest (kcal/mol) |
| --- | --- | --- |
| 1 | C4-C5-C6-O7 -156°; C5-C6-O7-H20 -153°; C5-C6-C8-N9 171°; C6-C8-N9-C10 75°; hydrogen bond O7-H···N9 2.12 Å | 0.00 |
| 2 | C4-C5-C6-O7 6°; C5-C6-O7-H20 -92°; C5-C6-C8-N9 78°; C6-C8-N9-C10 147°; hydrogen bond O7-H···N9 2.09 Å | 1.52 |
| 3 | C4-C5-C6-O7 42°; C5-C6-O7-H20 50°; C5-C6-C8-N9 -63°; C6-C8-N9-C10 96° | 3.77 |
| 4 | C4-C5-C6-O7 -144°; C5-C6-O7-H20 53°; C5-C6-C8-N9 -161°; C6-C8-N9-C10 164° | 3.79 |
| 5 | C4-C5-C6-O7 -136°; C5-C6-O7-H20 50°; C5-C6-C8-N9 -59°; C6-C8-N9-C10 164° | 3.84 |